Calculated conformers (gas phase, atoms numbered as in the SMILES, hydrogens last, ±0.4 kJ/mol):

CO[C@@H](C)c1nc(O)nc(OC(F)(F)F)c1Cl:

conformer: shape | ΔE (kJ/mol)
1: C1-O2-C3-C4 171°; O2-C3-C5-N6 -30°; N6-C7-O8-H25 0°; N9-C10-O11-C12 0°; C10-O11-C12-F13 -180° | 0.00
2: C1-O2-C3-C4 172°; O2-C3-C5-N6 -28°; N6-C7-O8-H25 -180°; N9-C10-O11-C12 0°; C10-O11-C12-F13 61° | 2.97
3: C1-O2-C3-C4 173°; O2-C3-C5-N6 137°; N6-C7-O8-H25 180°; N9-C10-O11-C12 1°; C10-O11-C12-F13 61° | 3.73
4: C1-O2-C3-C4 85°; O2-C3-C5-N6 -107°; N6-C7-O8-H25 0°; N9-C10-O11-C12 0°; C10-O11-C12-F13 -61° | 5.48
5: C1-O2-C3-C4 77°; O2-C3-C5-N6 -36°; N6-C7-O8-H25 1°; N9-C10-O11-C12 0°; C10-O11-C12-F13 180° | 9.23

CC(=O)N[C@@H]1CCCC[C@@H]1C(=O)[C@]1(C)CNCO1:

1: C1-C2-N4-C5 -176°; C2-N4-C5-C6 -158°; C9-C10-C11-O12 -109°; C10-C11-C13-C14 -118°; N4 on C5 equatorial; C11 on C10 axial | 0.00
2: C1-C2-N4-C5 178°; C2-N4-C5-C6 -154°; C9-C10-C11-O12 -67°; C10-C11-C13-C14 65°; N4 on C5 equatorial; C11 on C10 axial | 0.50
3: C1-C2-N4-C5 -171°; C2-N4-C5-C6 -77°; C9-C10-C11-O12 -60°; C10-C11-C13-C14 -159°; N4 on C5 axial; C11 on C10 equatorial; hydrogen bond N4-H···O12 2.10 Å | 6.32
4: C1-C2-N4-C5 174°; C2-N4-C5-C6 -98°; C9-C10-C11-O12 -100°; C10-C11-C13-C14 -124°; hydrogen bond N4-H···O12 2.15 Å | 9.47
5: C1-C2-N4-C5 -175°; C2-N4-C5-C6 -154°; C9-C10-C11-O12 -120°; C10-C11-C13-C14 38°; N4 on C5 equatorial; C11 on C10 axial | 15.33

CC(=O)N[C@@H]1CCCC[C@H]1C(=O)[C@@]1(C)CNCO1:

1: C1-C2-N4-C5 176°; C2-N4-C5-C6 -162°; C9-C10-C11-O12 85°; C10-C11-C13-C14 154°; N4 on C5 axial; C11 on C10 axial | 0.00
2: C1-C2-N4-C5 173°; C2-N4-C5-C6 -84°; C9-C10-C11-O12 82°; C10-C11-C13-C14 143°; N4 on C5 equatorial; C11 on C10 equatorial | 2.87
3: C1-C2-N4-C5 -178°; C2-N4-C5-C6 59°; C9-C10-C11-O12 66°; C10-C11-C13-C14 -62°; N4 on C5 equatorial; C11 on C10 equatorial | 7.86
4: C1-C2-N4-C5 179°; C2-N4-C5-C6 -162°; C9-C10-C11-O12 53°; C10-C11-C13-C14 -63°; N4 on C5 axial; C11 on C10 axial | 10.86
5: C1-C2-N4-C5 -13°; C2-N4-C5-C6 63°; C9-C10-C11-O12 64°; C10-C11-C13-C14 70°; N4 on C5 equatorial; C11 on C10 equatorial | 14.13

CC(=O)N[C@@H]1CCCC[C@H]1C(=O)[C@]1(C)CNCO1:

1: C1-C2-N4-C5 179°; C2-N4-C5-C6 -165°; C9-C10-C11-O12 20°; C10-C11-C13-C14 -173°; N4 on C5 axial; C11 on C10 axial; hydrogen bond N16-H···O3 2.16 Å | 0.00
2: C1-C2-N4-C5 175°; C2-N4-C5-C6 -82°; C9-C10-C11-O12 78°; C10-C11-C13-C14 -89°; N4 on C5 equatorial; C11 on C10 equatorial | 5.91
3: C1-C2-N4-C5 -179°; C2-N4-C5-C6 68°; C9-C10-C11-O12 78°; C10-C11-C13-C14 15°; N4 on C5 equatorial; C11 on C10 equatorial | 7.97
4: C1-C2-N4-C5 178°; C2-N4-C5-C6 -84°; C9-C10-C11-O12 80°; C10-C11-C13-C14 -89°; N4 on C5 equatorial; C11 on C10 equatorial | 8.80
5: C1-C2-N4-C5 180°; C2-N4-C5-C6 63°; C9-C10-C11-O12 84°; C10-C11-C13-C14 46°; N4 on C5 equatorial; C11 on C10 equatorial | 9.41

C#CC/N=C/C=C\C(=O)O:

1: C2-C3-N4-C5 120°; N4-C5-C6-C7 -179°; C6-C7-C8-O9 1°; C7-C8-O10-H17 180° | 0.00
2: C2-C3-N4-C5 -118°; N4-C5-C6-C7 180°; C6-C7-C8-O9 -179°; C7-C8-O10-H17 180° | 6.26
3: C2-C3-N4-C5 180°; N4-C5-C6-C7 -180°; C6-C7-C8-O9 0°; C7-C8-O10-H17 -180° | 6.96
4: C2-C3-N4-C5 117°; N4-C5-C6-C7 -1°; C6-C7-C8-O9 -178°; C7-C8-O10-H17 0°; hydrogen bond O10-H···N4 1.67 Å | 8.74

C#CC/N=C\C=C/C(=O)O:

1: C2-C3-N4-C5 73°; N4-C5-C6-C7 177°; C6-C7-C8-O9 -1°; C7-C8-O10-H17 -180° | 0.00
2: C2-C3-N4-C5 -76°; N4-C5-C6-C7 -174°; C6-C7-C8-O9 5°; C7-C8-O10-H17 -180° | 0.03